Calculated acidities of OB(O)c1nsnc1C=Cc1nccc2cnc3sncc3c12 (gas phase, 298.15 K, from a machine-learned potential, ±0.8 kcal/mol):

{"ion_formed": "[O-]B(O)c1nsnc1C=Cc1nccc2cnc3sncc3c12", "atom": "O", "deprotonation_enthalpy_kcal_per_mol": 341.3}